## Conformers, computed (isolated molecules, atoms numbered as in the SMILES, hydrogens last, ±0.4 kJ/mol)

### CC(C)(C)[C@@H]1CNc2cc3c(nc2C1)NCC3

conformer: shape; energy above the lowest (kJ/mol)
1: C1-C2-C5-C6 -68°; 0.00
2: C1-C2-C5-C6 -68°; 3.63
3: C1-C2-C5-C6 -160°; 3.81
4: C1-C2-C5-C6 79°; 10.54

### CC(C)(C)[C@@H]1CNc2cccnc2C1

1: C1-C2-C5-C6 -68°; 0.00
2: C1-C2-C5-C6 -160°; 4.52
3: C1-C2-C5-C6 58°; 6.00